Computed reaction enthalpies from bond strengths (isolated molecules, 298.15 K, bond dissociation enthalpies in kJ/mol, machine-learned potential, ±2 kJ/mol)

CN(C)c1cnns1 + Cl (hydrogen chloride) → Clc1cnns1 + CNC (dimethylamine)
Broken: C-N in CN(C)c1cnns1 424, Cl-H in Cl (hydrogen chloride) 431
Formed: C-Cl in Clc1cnns1 404, N-H in CNC (dimethylamine) 393
ΔH = 855 - 797 = 58 kJ/mol